Bond strengths (computed, isolated molecules, 298.15 K, from a machine-learned potential, ±2 kJ/mol):

COCC1C(=O)OCC1C:

bond,radicals formed,bond dissociation enthalpy (kJ/mol)
C-C,[CH2]OC + CC1[CH]C(=O)OC1,348
C-O,[CH3] + CC1COC(=O)C1C[O],353
C-O,C[O] + [CH2]C1C(=O)OCC1C,362
C-C,COCC1[CH]COC1=O + [CH3],375
C-H,COC[C]1C(=O)OCC1C + [H],392
C-H,CO[CH]C1C(=O)OCC1C + [H],399
C-H,[CH2]OCC1C(=O)OCC1C + [H],405
C-H,COCC1[C](C)COC1=O + [H],405
C-H,COCC1C(=O)O[CH]C1C + [H],408
C-H,[CH2]C1COC(=O)C1COC + [H],425

c1ncc2cc(SCC3CCCCO3)cnc2n1:

bond,radicals formed,bond dissociation enthalpy (kJ/mol)
C-S,[S]c1cnc2ncncc2c1 + [CH2]C1CCCCO1,291
C-C,[CH2]Sc1cnc2ncncc2c1 + [CH]1CCCCO1,343
C-S,[c]1cnc2ncncc2c1 + [S]CC1CCCCO1,368
C-H,c1ncc2cc(SC[C]3CCCCO3)cnc2n1 + [H],385
C-H,[CH](Sc1cnc2ncncc2c1)C1CCCCO1 + [H],401
C-H,[CH]1CCCC(CSc2cnc3ncncc3c2)O1 + [H],404
C-H,[CH]1CCOC(CSc2cnc3ncncc3c2)C1 + [H],414
C-H,[CH]1CCC(CSc2cnc3ncncc3c2)OC1 + [H],421
C-H,[CH]1CCCOC1CSc1cnc2ncncc2c1 + [H],421
C-H,[c]1nc2ncncc2cc1SCC1CCCCO1 + [H],438
C-H,[c]1ncnc2ncc(SCC3CCCCO3)cc12 + [H],441
C-H,[c]1ncc2cc(SCC3CCCCO3)cnc2n1 + [H],455
C-H,[c]1c(SCC2CCCCO2)cnc2ncncc12 + [H],471